Vibrations of CC(C)(C)[C@@](O)(CO)c1nc(NCCl)nc2c1S[C@H](C#N)S2, C13H17ClN4O2S2 (computed, gas phase, harmonic)

Frequencies (harmonic, cm-1): 20, 28, 36, 49, 55, 68, 96, 122, 136, 157, 184, 194, 211, 222, 232, 242, 252, 267, 277, 287, 308, 316, 329, 343, 347, 362, 377, 386, 410, 413, 436, 467, 501, 506, 527, 543, 564, 592, 594, 621, 650, 672, 705, 719, 736, 778, 793, 814, 843, 911, 941, 953, 956, 964, 965, 998, 1021, 1039, 1045, 1067, 1084, 1133, 1141, 1162, 1184, 1213, 1226, 1257, 1264, 1267, 1268, 1279, 1299, 1321, 1331, 1384, 1391, 1401, 1407, 1432, 1436, 1445, 1486, 1489, 1492, 1496, 1508, 1515, 1516, 1529, 1539, 1588, 1602, 2281, 3036, 3038, 3042, 3069, 3102, 3107, 3111, 3113, 3131, 3132, 3133, 3136, 3138, 3207, 3627, 3741, 3870
Zero-point energy: 188.3 kcal/mol
Entropy at 298.15 K (vibrations below 60 cm^-1 counted as 60): 657.2 J/(mol K)
Rotational constants (GHz): 0.266, 0.202, 0.153